## Enthalpies of isomers (calculated, gas phase, 298.15 K)

### C7H17N3O2 (±2 kJ/mol)

{"isomer": "CN(C)[C@]1(N)OCCC[C@@H]1NO", "enthalpy_above_the_lowest_of_these_kj_per_mol": 184}
{"isomer": "CO[C@H]1C[C@H](NN)CCN1CO", "enthalpy_above_the_lowest_of_these_kj_per_mol": 140}
{"isomer": "CN(C)COC(=O)[C@H](N)N(C)C", "enthalpy_above_the_lowest_of_these_kj_per_mol": 49}
{"isomer": "CN(C)CNC(=O)[C@H](N)CCO", "enthalpy_above_the_lowest_of_these_kj_per_mol": 0}

### C15H26N4O2S (±1.3 kJ/mol)

{"isomer": "CC(=O)[C@H]1C[C@H](S)N[C@@H]2CCNC[C@@]21C(=O)N[C@H]1CCNC1", "enthalpy_above_the_lowest_of_these_kj_per_mol": 0}
{"isomer": "CC(=O)[C@H]1C[C@H](S)N[C@@H]2CCNC[C@@]21C(=O)N[C@@H]1CCNC1", "enthalpy_above_the_lowest_of_these_kj_per_mol": 20}
{"isomer": "CC(=O)[C@H]1C[C@H](S)N[C@@H]2CCNC[C@]21C(=O)N[C@H]1CCNC1", "enthalpy_above_the_lowest_of_these_kj_per_mol": 1}
{"isomer": "CC(=O)[C@H]1C[C@H](S)N[C@H]2CCNC[C@]21C(=O)N[C@H]1CCNC1", "enthalpy_above_the_lowest_of_these_kj_per_mol": 26}

### C6H8F5N (±0.9 kJ/mol)

{"isomer": "FC(F)[C@H]1NCC[C@H]1C(F)(F)F", "enthalpy_above_the_lowest_of_these_kj_per_mol": 13}
{"isomer": "FC(F)[C@H]1NCC[C@@H]1C(F)(F)F", "enthalpy_above_the_lowest_of_these_kj_per_mol": 0}

### C9H11ClSi (±0.9 kJ/mol)

{"isomer": "[SiH3]C/C=C\\c1ccc(Cl)cc1", "enthalpy_above_the_lowest_of_these_kj_per_mol": 6}
{"isomer": "[SiH3]C/C=C/c1ccc(Cl)cc1", "enthalpy_above_the_lowest_of_these_kj_per_mol": 0}